Calculated vibrations (gas phase, harmonic)

NCCNC(=O)CC(N)=O, C5H11N3O2:

Frequencies (harmonic, cm-1): 21, 45, 58, 103, 136, 202, 264, 290, 311, 377, 394, 438, 509, 526, 578, 593, 662, 723, 778, 825, 893, 907, 928, 970, 1005, 1019, 1107, 1124, 1155, 1194, 1204, 1248, 1291, 1336, 1352, 1378, 1401, 1431, 1461, 1512, 1516, 1561, 1618, 1663, 1720, 1767, 3016, 3022, 3062, 3093, 3126, 3140, 3510, 3527, 3598, 3623, 3706
Zero-point energy: 466.6 kJ/mol
Entropy at 298.15 K (vibrations below 60 cm^-1 counted as 60): 437.8 J/(mol K)
Rotational constants (GHz): 2.759, 0.585, 0.520

C#C[C@H](CC(=O)OC)OC(C)=O, C8H10O4:

Frequencies (harmonic, cm-1): 29, 38, 43, 72, 93, 100, 150, 169, 190, 209, 261, 286, 356, 396, 404, 539, 552, 602, 612, 648, 673, 683, 718, 853, 902, 960, 995, 1024, 1039, 1072, 1080, 1129, 1186, 1207, 1225, 1257, 1276, 1314, 1380, 1411, 1418, 1461, 1480, 1482, 1488, 1497, 1508, 1800, 1816, 2182, 3067, 3068, 3074, 3104, 3134, 3143, 3151, 3183, 3184, 3464
Zero-point energy: 447.6 kJ/mol
Entropy at 298.15 K (vibrations below 60 cm^-1 counted as 60): 490.3 J/(mol K)
Rotational constants (GHz): 1.308, 0.588, 0.455

C=C/C=C(/C(=O)CF)C(=O)OC, C8H9FO3:

Frequencies (harmonic, cm-1): 37, 73, 86, 106, 136, 146, 155, 165, 202, 222, 294, 342, 352, 392, 431, 490, 569, 628, 653, 684, 796, 837, 949, 958, 968, 995, 1026, 1038, 1057, 1093, 1185, 1212, 1227, 1254, 1255, 1287, 1320, 1374, 1390, 1460, 1479, 1484, 1496, 1508, 1631, 1672, 1749, 1788, 3067, 3080, 3145, 3149, 3152, 3156, 3182, 3216, 3249
Zero-point energy: 419.0 kJ/mol
Entropy at 298.15 K (vibrations below 60 cm^-1 counted as 60): 469.0 J/(mol K)
Rotational constants (GHz): 1.146, 0.745, 0.522

OC/C(=C\[SiH3])C1CC1, C6H12OSi:

Frequencies (harmonic, cm-1): 48, 79, 118, 155, 197, 252, 286, 336, 381, 415, 476, 573, 639, 672, 780, 800, 826, 851, 874, 917, 940, 954, 977, 982, 1003, 1052, 1059, 1086, 1101, 1133, 1158, 1204, 1213, 1234, 1296, 1391, 1402, 1428, 1472, 1496, 1514, 1669, 2220, 2232, 2267, 3016, 3077, 3132, 3142, 3145, 3157, 3234, 3249, 3837
Zero-point energy: 431.5 kJ/mol
Entropy at 298.15 K (vibrations below 60 cm^-1 counted as 60): 404.2 J/(mol K)
Rotational constants (GHz): 2.815, 1.034, 0.814

OCC[C@H](O)Br, C3H7BrO2:

Frequencies (harmonic, cm-1): 66, 205, 232, 269, 304, 347, 403, 527, 652, 669, 848, 916, 980, 1057, 1095, 1145, 1213, 1246, 1274, 1308, 1357, 1395, 1459, 1465, 1503, 1528, 3040, 3047, 3094, 3114, 3150, 3682, 3862
Zero-point energy: 277.9 kJ/mol
Entropy at 298.15 K (vibrations below 60 cm^-1 counted as 60): 355.0 J/(mol K)
Rotational constants (GHz): 3.759, 1.357, 1.234

O=[N+]([O-])/C=C\OCCc1snnc1O, C6H7N3O4S:

Frequencies (harmonic, cm-1): 19, 23, 37, 59, 69, 121, 181, 203, 252, 338, 361, 371, 389, 412, 424, 479, 541, 578, 649, 676, 685, 720, 725, 788, 803, 848, 890, 929, 950, 969, 1004, 1058, 1132, 1158, 1171, 1255, 1268, 1276, 1292, 1334, 1371, 1381, 1403, 1425, 1440, 1480, 1515, 1571, 1619, 1714, 3050, 3057, 3116, 3133, 3145, 3277, 3803
Zero-point energy: 382.4 kJ/mol
Entropy at 298.15 K (vibrations below 60 cm^-1 counted as 60): 487.4 J/(mol K)
Rotational constants (GHz): 0.968, 0.448, 0.382